Calculated effects of one substituent (gas phase, 298.15 K, ±0.03 eV):

**Bond dissociation enthalpy**

substituent	molecule	product	bond dissociation enthalpy (eV)
tert-butyl	CC(C)(C)c1cncc(C(C)(C)C)c1	CC(C)(C)c1[c]ncc(C(C)(C)C)c1 + [H]	4.566
hydroxymethyl	CC(C)(C)c1cncc(CO)c1	CC(C)(C)c1[c]ncc(CO)c1 + [H]	4.572
benzyl	CC(C)(C)c1cncc(Cc2ccccc2)c1	CC(C)(C)c1[c]ncc(Cc2ccccc2)c1 + [H]	4.575
carboxy	CC(C)(C)c1cncc(C(=O)O)c1	CC(C)(C)c1[c]ncc(C(=O)O)c1 + [H]	4.582
ethynyl	C#Cc1cncc(C(C)(C)C)c1	C#Cc1cn[c]c(C(C)(C)C)c1 + [H]	4.588
methylsulfonyl	CC(C)(C)c1cncc(S(C)(=O)=O)c1	CC(C)(C)c1[c]ncc(S(C)(=O)=O)c1 + [H]	4.591
aminomethyl	CC(C)(C)c1cncc(CN)c1	CC(C)(C)c1[c]ncc(CN)c1 + [H]	4.592
methyl	Cc1cncc(C(C)(C)C)c1	Cc1cn[c]c(C(C)(C)C)c1 + [H]	4.593
methoxy	COc1cncc(C(C)(C)C)c1	COc1cn[c]c(C(C)(C)C)c1 + [H]	4.595
cyano	CC(C)(C)c1cncc(C#N)c1	CC(C)(C)c1[c]ncc(C#N)c1 + [H]	4.600
vinyl	C=Cc1cncc(C(C)(C)C)c1	C=Cc1cn[c]c(C(C)(C)C)c1 + [H]	4.601
acetoxy	CC(=O)Oc1cncc(C(C)(C)C)c1	CC(=O)Oc1cn[c]c(C(C)(C)C)c1 + [H]	4.605
trifluoromethyl	CC(C)(C)c1cncc(C(F)(F)F)c1	CC(C)(C)c1[c]ncc(C(F)(F)F)c1 + [H]	4.607
dimethylamino	CN(C)c1cncc(C(C)(C)C)c1	CN(C)c1cn[c]c(C(C)(C)C)c1 + [H]	4.608
amino	CC(C)(C)c1cncc(N)c1	CC(C)(C)c1[c]ncc(N)c1 + [H]	4.612
nitro	CC(C)(C)c1cncc([N+](=O)[O-])c1	CC(C)(C)c1[c]ncc([N+](=O)[O-])c1 + [H]	4.612
hydroxy	CC(C)(C)c1cncc(O)c1	CC(C)(C)c1[c]ncc(O)c1 + [H]	4.618
fluoro	CC(C)(C)c1cncc(F)c1	CC(C)(C)c1[c]ncc(F)c1 + [H]	4.619
mercapto	CC(C)(C)c1cncc(S)c1	CC(C)(C)c1[c]ncc(S)c1 + [H]	4.625
acetamido	CC(=O)Nc1cncc(C(C)(C)C)c1	CC(=O)Nc1cn[c]c(C(C)(C)C)c1 + [H]	4.630

**Hydrolysis of the C(=O)-O bond with O**

substituent	molecule	product	reaction enthalpy (eV)
nitro	N#CCC(=O)OC[N+](=O)[O-]	N#CCC(=O)O + O=[N+]([O-])CO	-0.033
fluoro	N#CCC(=O)OCF	N#CCC(=O)O + OCF	-0.023
methylsulfonyl	CS(=O)(=O)COC(=O)CC#N	CS(=O)(=O)CO + N#CCC(=O)O	-0.009
chloro	N#CCC(=O)OCCl	N#CCC(=O)O + OCCl	0.014
bromo	N#CCC(=O)OCBr	N#CCC(=O)O + OCBr	0.015
formyl	N#CCC(=O)OCC=O	N#CCC(=O)O + O=CCO	0.056
cyano	N#CCOC(=O)CC#N	N#CCC(=O)O + N#CCO	0.068
acetyl	CC(=O)COC(=O)CC#N	CC(=O)CO + N#CCC(=O)O	0.069
methylthio	CSCOC(=O)CC#N	CSCO + N#CCC(=O)O	0.133
acetamido	CC(=O)NCOC(=O)CC#N	CC(=O)NCO + N#CCC(=O)O	0.134
ethynyl	C#CCOC(=O)CC#N	C#CCO + N#CCC(=O)O	0.139
aminomethyl	N#CCC(=O)OCCN	N#CCC(=O)O + NCCO	0.180
hydroxymethyl	N#CCC(=O)OCCO	N#CCC(=O)O + OCCO	0.203
cyclopropyl	N#CCC(=O)OCC1CC1	N#CCC(=O)O + OCC1CC1	0.222
phenyl	N#CCC(=O)OCc1ccccc1	N#CCC(=O)O + OCc1ccccc1	0.224
H	COC(=O)CC#N	CO + N#CCC(=O)O	0.238
methyl	CCOC(=O)CC#N	CCO + N#CCC(=O)O	0.245
ethyl	CCCOC(=O)CC#N	CCCO + N#CCC(=O)O	0.263
isopropyl	CC(C)COC(=O)CC#N	CC(C)CO + N#CCC(=O)O	0.263
tert-butyl	CC(C)(C)COC(=O)CC#N	CC(C)(C)CO + N#CCC(=O)O	0.271